## Conformers, calculated (gas phase, atoms numbered as in the SMILES, hydrogens last, ±0.4 kJ/mol)

### CO[C@@](O)(CS(C)(=O)=O)OC(C)=O

conformer	shape	relative energy (kJ/mol)
1	C1-O2-C3-O4 53°; O2-C3-O4-H17 -171°; O2-C3-C5-S6 75°; C3-C5-S6-C7 -50°; O2-C3-O10-C11 176°; hydrogen bond O4-H···O13 1.90 Å	0.0
2	C1-O2-C3-O4 55°; O2-C3-O4-H17 171°; O2-C3-C5-S6 173°; C3-C5-S6-C7 163°; O2-C3-O10-C11 -63°; hydrogen bond O4-H···O8 1.95 Å	10.2
3	C1-O2-C3-O4 56°; O2-C3-O4-H17 -100°; O2-C3-C5-S6 -178°; C3-C5-S6-C7 81°; O2-C3-O10-C11 119°; hydrogen bond O4-H···O13 1.69 Å	10.8
4	C1-O2-C3-O4 173°; O2-C3-O4-H17 -57°; O2-C3-C5-S6 -43°; C3-C5-S6-C7 -45°; O2-C3-O10-C11 69°; hydrogen bond O4-H···O13 1.97 Å	12.6
5	C1-O2-C3-O4 -44°; O2-C3-O4-H17 -169°; O2-C3-C5-S6 73°; C3-C5-S6-C7 -48°; O2-C3-O10-C11 174°; hydrogen bond O4-H···O13 1.93 Å	15.5

### COc1ccc([C@H]2CC[C@H](Cl)CC2)cc1

conformer	shape	relative energy (kJ/mol)
1	C1-O2-C3-C4 -180°; C5-C6-C7-C8 -62°; C6 on C7 equatorial; Cl11 on C10 equatorial	0.0
2	C1-O2-C3-C4 180°; C5-C6-C7-C8 118°; C6 on C7 equatorial; Cl11 on C10 equatorial	0.6
3	C1-O2-C3-C4 -1°; C5-C6-C7-C8 112°	27.6
4	C1-O2-C3-C4 179°; C5-C6-C7-C8 110°	28.5
5	C1-O2-C3-C4 -179°; C5-C6-C7-C8 109°	30.1

### C=C[C@@H](O/C=C/Br)c1cccs1

conformer	shape	relative energy (kJ/mol)
1	C1-C2-C3-O4 123°; C2-C3-O4-C5 -167°; C3-O4-C5-C6 -3°; C2-C3-C8-C9 98°	0.0
2	C1-C2-C3-O4 0°; C2-C3-O4-C5 -172°; C3-O4-C5-C6 -151°; C2-C3-C8-C9 125°	2.7
3	C1-C2-C3-O4 0°; C2-C3-O4-C5 -173°; C3-O4-C5-C6 171°; C2-C3-C8-C9 122°	3.2
4	C1-C2-C3-O4 132°; C2-C3-O4-C5 -76°; C3-O4-C5-C6 1°; C2-C3-C8-C9 115°	3.7
5	C1-C2-C3-O4 122°; C2-C3-O4-C5 -173°; C3-O4-C5-C6 -154°; C2-C3-C8-C9 115°	4.7

### C=C[C@@H](O/C=C\Br)c1cccs1

conformer	shape	relative energy (kJ/mol)
1	C1-C2-C3-O4 0°; C2-C3-O4-C5 -175°; C3-O4-C5-C6 171°; C2-C3-C8-C9 119°	0.0
2	C1-C2-C3-O4 -2°; C2-C3-O4-C5 -174°; C3-O4-C5-C6 -177°; C2-C3-C8-C9 -55°	2.6
3	C1-C2-C3-O4 -127°; C2-C3-O4-C5 -167°; C3-O4-C5-C6 -161°; C2-C3-C8-C9 -87°	2.7
4	C1-C2-C3-O4 123°; C2-C3-O4-C5 -65°; C3-O4-C5-C6 178°; C2-C3-C8-C9 101°	4.2
5	C1-C2-C3-O4 3°; C2-C3-O4-C5 75°; C3-O4-C5-C6 -169°; C2-C3-C8-C9 164°	5.0

### CCOC(=O)[C@@H](O)OC

conformer	shape	relative energy (kJ/mol)
1	C1-C2-O3-C4 -179°; C2-O3-C4-O5 -3°; O3-C4-C6-O7 161°; C4-C6-O7-H16 29°; C4-C6-O8-C9 174°; hydrogen bond O7-H···O5 2.15 Å	0.0
2	C1-C2-O3-C4 83°; C2-O3-C4-O5 -2°; O3-C4-C6-O7 161°; C4-C6-O7-H16 30°; C4-C6-O8-C9 175°; hydrogen bond O7-H···O5 2.15 Å	0.8
3	C1-C2-O3-C4 -177°; C2-O3-C4-O5 -1°; O3-C4-C6-O7 172°; C4-C6-O7-H16 12°; C4-C6-O8-C9 -60°; hydrogen bond O7-H···O5 2.05 Å	4.8
4	C1-C2-O3-C4 83°; C2-O3-C4-O5 0°; O3-C4-C6-O7 170°; C4-C6-O7-H16 13°; C4-C6-O8-C9 -60°; hydrogen bond O7-H···O5 2.05 Å	5.4

### O=C(c1nc[nH]n1)[C@@H]1CC[C@H]([C@@H](O)c2ccccc2)C1

conformer	shape	relative energy (kJ/mol)
1	O1-C2-C3-N4 -7°; O1-C2-C8-C9 98°; C10-C11-C12-O13 -55°; C11-C12-O13-H30 -32°; C11-C12-C14-C15 74°; hydrogen bond O13-H···O1 1.93 Å	0.0
2	O1-C2-C3-N4 178°; O1-C2-C8-C9 96°; C10-C11-C12-O13 -59°; C11-C12-O13-H30 -63°; C11-C12-C14-C15 70°; hydrogen bond O13-H···O1 1.96 Å	2.3
3	O1-C2-C3-N4 177°; O1-C2-C8-C9 103°; C10-C11-C12-O13 53°; C11-C12-O13-H30 171°; C11-C12-C14-C15 -75°	4.4
4	O1-C2-C3-N4 176°; O1-C2-C8-C9 101°; C10-C11-C12-O13 61°; C11-C12-O13-H30 174°; C11-C12-C14-C15 104°	6.3
5	O1-C2-C3-N4 -175°; O1-C2-C8-C9 11°; C10-C11-C12-O13 62°; C11-C12-O13-H30 174°; C11-C12-C14-C15 -72°	7.5